Electron affinities of radicals (computed, isolated molecules, 298.15 K, ±0.02 eV)

radical: anion, electron affinity (eV)
- [O]Cc1cc(CO)on1: [O-]Cc1cc(CO)on1, 2.431
- [O]Cc1cc(CO)no1: [O-]Cc1cc(CO)no1, 2.627
- [O]C(=O)CC1CSCS1: O=C([O-])CC1CSCS1, 3.782
- O=C(O)[CH]C1CSCS1: O=C(O)[CH-]C1CSCS1, 2.232
- CC(=N)C[CH]C#N: CC(=N)C[CH-]C#N, 1.720
- C=CC([S])SC=CSC: C=CC([S-])SC=CSC, 2.630
- CP(C)(=O)C[O]: CP(C)(=O)C[O-], 2.429
- [S]c1ccncc1S: [S-]c1ccncc1S, 3.157
- [S]c1cnccc1S: [S-]c1cnccc1S, 2.946